Calculated positions (Å) and forces (eV/Å, ±0.009), distorted molecules. Atoms in the order of the SMILES, hydrogens last

O=C(Nc1ccccc1)N[N+](=O)[O-]:

Energy above the relaxed shape: 1.17 eV

O1: at (2.15, 1.39, 0.16); force (0.03, 0.02, 0.00)
C2: at (1.09, 1.55, -0.41); force (-0.34, -0.03, -0.13)
N3: at (0.02, 0.74, -0.43); force (0.04, -0.08, 0.06)
C4: at (-0.12, -0.49, 0.23); force (0.06, 0.09, -0.01)
C5: at (-1.35, -1.14, 0.07); force (-0.03, -0.02, -0.01)
C6: at (-1.58, -2.36, 0.68); force (0.02, 0.02, 0.00)
C7: at (-0.58, -2.95, 1.46); force (-0.04, -0.04, 0.01)
C8: at (0.63, -2.30, 1.61); force (0.05, 0.01, 0.02)
C9: at (0.88, -1.07, 1.01); force (-0.01, -0.03, 0.01)
N10: at (0.98, 2.76, -1.17); force (0.28, 1.69, -0.85)
N11: at (-0.02, 3.39, -1.98); force (-4.38, -16.25, 7.31)
O12: at (-1.08, 2.61, -2.01); force (1.63, 2.39, -0.63)
O13: at (0.17, 4.34, -2.43); force (2.35, 12.31, -5.97)
H14: at (-0.76, 1.08, -0.98); force (0.05, 0.13, -0.05)
H15: at (-2.12, -0.68, -0.54); force (0.00, 0.00, 0.00)
H16: at (-2.53, -2.85, 0.55); force (0.00, -0.01, 0.00)
H17: at (-0.76, -3.91, 1.93); force (0.01, 0.01, 0.00)
H18: at (1.41, -2.75, 2.21); force (-0.02, 0.01, -0.02)
H19: at (1.82, -0.57, 1.13); force (-0.01, 0.01, -0.01)
H20: at (1.78, 3.37, -1.15); force (0.30, -0.23, 0.27)

O=C(CC(F)F)SCc1ccc(F)cc1:

Energy above the relaxed shape: 8.11 eV

O1: at (-0.91, 0.38, 1.62); force (5.20, 3.67, 0.10)
C2: at (0.16, 1.26, 1.41); force (-14.31, -9.12, -10.61)
C3: at (0.77, 1.79, 2.37); force (7.82, 5.68, 8.73)
C4: at (0.04, 2.16, 3.61); force (1.47, 1.30, 3.58)
F5: at (0.95, 2.72, 4.67); force (-0.67, -1.73, -2.34)
F6: at (-0.75, 3.24, 3.50); force (-0.46, -1.15, -1.05)
S7: at (0.16, 1.72, -0.31); force (1.77, 1.93, 1.54)
C8: at (-1.03, 0.70, -1.16); force (-5.40, 6.61, 3.87)
C9: at (-0.45, -0.36, -1.60); force (5.24, -15.15, -1.50)
C10: at (-0.81, -1.71, -0.66); force (0.44, 3.21, -3.19)
C11: at (-0.34, -2.98, -1.07); force (2.49, 5.66, -2.99)
C12: at (0.68, -3.03, -2.18); force (-4.32, 4.37, 2.58)
F13: at (1.15, -4.15, -2.43); force (2.05, -4.54, -1.09)
C14: at (0.97, -1.94, -2.98); force (1.72, 0.01, -0.33)
C15: at (0.54, -0.67, -2.67); force (-6.18, -7.54, 10.41)
H16: at (1.28, 2.71, 2.17); force (0.59, 0.67, -0.92)
H17: at (1.61, 1.09, 2.52); force (-0.02, 0.11, 0.96)
H18: at (-0.35, 1.30, 4.09); force (-1.08, -0.01, 0.29)
H19: at (-1.27, 1.27, -2.01); force (-0.50, 1.96, -1.29)
H20: at (-2.05, 0.64, -0.56); force (2.31, -0.22, -0.94)
H21: at (-1.56, -1.30, 0.08); force (1.01, -1.66, -0.45)
H22: at (-0.51, -3.82, -0.57); force (-0.86, -3.47, 2.00)
H23: at (1.72, -1.93, -3.80); force (-0.81, -0.83, 0.74)
H24: at (0.64, 0.04, -3.18); force (2.50, 10.22, -8.07)

COc1ccc([C@@H](CC(F)(F)F)C(=O)O)cc1:

Energy above the relaxed shape: 3.98 eV

C1: at (-0.34, -4.24, -2.30); force (0.00, 0.01, 0.01)
O2: at (0.10, -3.83, -1.02); force (0.00, 0.04, 0.00)
C3: at (0.08, -2.50, -0.75); force (-0.02, -0.04, -0.05)
C4: at (-0.35, -1.53, -1.65); force (0.01, 0.01, 0.00)
C5: at (-0.34, -0.19, -1.26); force (0.01, 0.03, -0.01)
C6: at (0.10, 0.19, 0.00); force (-0.10, -0.48, -0.28)
C7: at (0.10, 1.65, 0.41); force (-5.18, -0.86, -2.42)
C8: at (-0.81, 1.89, 1.61); force (0.43, 0.19, 0.32)
C9: at (-1.18, 3.34, 1.78); force (0.15, 0.17, 0.13)
F10: at (-1.89, 3.53, 2.90); force (-0.01, -0.07, -0.05)
F11: at (-0.11, 4.14, 1.83); force (-0.12, -0.03, -0.05)
F12: at (-1.94, 3.77, 0.76); force (-0.03, 0.01, -0.06)
C13: at (1.36, 2.11, 0.41); force (7.35, -2.48, 16.06)
O14: at (2.06, 1.91, 1.79); force (-3.43, 0.75, -5.96)
O15: at (2.14, 2.58, -0.35); force (2.63, 3.24, -8.02)
C16: at (0.54, -0.80, 0.88); force (0.07, 0.05, 0.16)
C17: at (0.53, -2.13, 0.52); force (-0.05, 0.08, -0.04)
H18: at (-1.38, -3.97, -2.46); force (0.00, 0.00, 0.00)
H19: at (-0.24, -5.32, -2.32); force (0.00, -0.01, 0.00)
H20: at (0.28, -3.81, -3.08); force (0.00, 0.00, 0.00)
H21: at (-0.70, -1.79, -2.63); force (0.00, 0.00, 0.00)
H22: at (-0.67, 0.56, -1.96); force (-0.03, 0.00, -0.01)
H23: at (-0.25, 2.24, -0.44); force (-1.48, -0.29, -0.53)
H24: at (-1.74, 1.33, 1.50); force (0.07, -0.02, -0.16)
H25: at (-0.31, 1.56, 2.53); force (0.10, 0.05, -0.09)
H26: at (3.05, 2.77, -0.08); force (-0.43, -0.45, 1.09)
H27: at (0.91, -0.52, 1.86); force (0.05, 0.09, -0.05)
H28: at (0.86, -2.90, 1.20); force (0.00, 0.01, 0.02)

CCC(=O)C(=O)CN(C)C:

Energy above the relaxed shape: 5.28 eV

C1: at (-2.30, -2.05, -1.75); force (-7.32, -0.29, -3.22)
C2: at (-1.29, -1.97, -0.82); force (6.23, -0.02, 0.27)
C3: at (-0.18, -0.95, -1.29); force (-2.43, -0.78, 4.57)
O4: at (-0.39, 0.01, -1.94); force (-0.07, 1.47, -2.52)
C5: at (0.96, -0.90, -0.26); force (-2.62, 11.38, -6.33)
O6: at (1.50, -1.77, 0.13); force (5.35, -9.89, 5.02)
C7: at (1.61, 0.67, -0.13); force (-6.79, -2.66, 1.90)
N8: at (0.46, 1.33, 0.77); force (4.77, -5.83, 1.20)
C9: at (0.91, 0.66, 2.22); force (-5.82, 12.92, -2.07)
C10: at (0.62, 2.69, 0.76); force (1.67, 4.18, -2.50)
H11: at (-2.95, -1.10, -1.80); force (1.04, -1.20, 0.09)
H12: at (-3.07, -2.86, -1.45); force (1.07, 1.11, -0.54)
H13: at (-2.10, -2.26, -2.84); force (0.52, 0.13, 1.18)
H14: at (-0.66, -2.87, -0.85); force (-0.62, -0.21, 0.75)
H15: at (-1.54, -1.70, 0.21); force (-0.06, -0.03, -0.07)
H16: at (1.62, 1.08, -1.07); force (0.22, 1.28, -2.36)
H17: at (2.48, 0.40, 0.31); force (3.16, 0.18, 1.77)
H18: at (1.75, 1.11, 2.60); force (2.25, 1.17, 0.58)
H19: at (0.88, -0.23, 2.37); force (-0.36, -10.64, 0.46)
H20: at (-0.03, 1.11, 2.82); force (2.14, -0.99, -0.63)
H21: at (-0.18, 3.12, 1.37); force (0.00, 0.51, -0.22)
H22: at (0.55, 2.95, -0.40); force (-0.54, -0.02, 2.42)
H23: at (1.65, 3.28, 0.99); force (-1.77, -1.79, 0.22)